# Computed tautomeric equilibria (gas phase, 298.15 K, from a machine-learned potential, ±1.4 kJ/mol)

| tautomer A | tautomer B | ΔH (A to B) (kJ/mol) | ΔG (A to B) (kJ/mol) |
| --- | --- | --- | --- |
| Cc1nc(Cl)c[nH]1 | Cc1ncc(Cl)[nH]1 | 7.4 | 7.6 |
| Cc1nc(Cl)c[nH]1 | C=C1NC=C(Cl)N1 | 121.8 | 124.2 |